## Proton affinities, calculated (isolated molecules, 298.15 K, ±0.02 eV)

### CC(=O)CC=NCC(=O)O

{"ion_formed": "CC(=O)CC=[NH+]CC(=O)O", "atom": "N", "proton_affinity_ev": 9.770}
{"ion_formed": "CC(=O)CC=NCC(O)=[OH+]", "atom": "O", "proton_affinity_ev": 9.194}

### CC(=O)CC=NCC(N)=O

{"ion_formed": "CC(=O)CC=[NH+]CC(N)=O", "atom": "N", "proton_affinity_ev": 9.908}
{"ion_formed": "CC(=O)CC=NCC(N)=[OH+]", "atom": "O", "proton_affinity_ev": 9.647}